Computed proton affinities (gas phase, 298.15 K, machine-learned potential, ±0.5 kcal/mol)

**N#CN1CCOC(C(N)=O)C1**

ion formed: atom, proton affinity (kcal/mol)
[NH+]#CN1CCOC(C(N)=O)C1: N, 204.1
N#CN1CCOC(C(N)=[OH+])C1: O, 204.0
N#C[NH+]1CCOC(C(N)=O)C1: N, 200.5

**N#CN1CCOC(CN)C1**

N#CN1CCOC(C[NH3+])C1: N, 221.6
[NH+]#CN1CCOC(CN)C1: N, 208.3